# Geometry, calculated (isolated molecules, Å, at the energy minimum)

23
C7H11NO4
H -1.47 -0.62 -1.09
C -0.24 -2.13 0.84
O 0.15 2.05 -2.49
N -0.91 2.22 0.71
H -0.46 -2.70 -0.07
C 1.21 -0.54 -0.47
H 0.75 -3.53 1.77
C 0.23 1.55 -1.39
H 1.76 1.47 0.07
C -1.23 -0.08 -0.16
H 2.10 -0.97 -0.01
C 1.48 0.92 -0.83
H -1.10 -2.19 1.51
H 2.27 1.03 -1.56
O 0.93 -2.63 1.48
C -1.03 1.38 -0.54
H -1.88 1.79 -1.07
H 1.02 -1.12 -1.38
C 0.02 -0.68 0.47
H -2.10 -0.17 0.49
O -1.64 1.96 1.64
H 0.24 -0.14 1.40
O -0.11 3.14 0.68
SMILES: O=C1CC[C@H](CO)C[C@H]1[N+](=O)[O-]